## Calculated conformers (isolated molecules, atoms numbered as in the SMILES, hydrogens last, ±0.4 kJ/mol)

### N/N=C\C=C\c1ccccc1

conformer,shape,ΔE (kJ/mol)
1,H12-N1-N2-C3 -40°; N2-C3-C4-C5 173°; C4-C5-C6-C7 172°,0.0
2,H12-N1-N2-C3 -32°; N2-C3-C4-C5 -29°; C4-C5-C6-C7 -18°,7.4
3,H12-N1-N2-C3 -27°; N2-C3-C4-C5 60°; C4-C5-C6-C7 15°,19.2
4,H12-N1-N2-C3 156°; N2-C3-C4-C5 -77°; C4-C5-C6-C7 -14°,19.6

### C=Cc1cc(Br)ccn1

conformer,shape,ΔE (kJ/mol)
1,C1-C2-C3-C4 179°,0.0
2,C1-C2-C3-C4 -4°,2.9

### OB(O)COCOCc1ccc(C(F)(F)F)cc1

conformer,shape,ΔE (kJ/mol)
1,H19-O1-B2-O3 -1°; O1-B2-O3-H20 -180°; O1-B2-C4-O5 -178°; B2-C4-O5-C6 175°; C4-O5-C6-O7 -67°; hydrogen bond O3-H···O5 2.15 Å,0.0
2,H19-O1-B2-O3 -1°; O1-B2-O3-H20 179°; O1-B2-C4-O5 178°; B2-C4-O5-C6 178°; C4-O5-C6-O7 65°; hydrogen bond O3-H···O5 2.15 Å,1.3
3,H19-O1-B2-O3 179°; O1-B2-O3-H20 0°; O1-B2-C4-O5 1°; B2-C4-O5-C6 -177°; C4-O5-C6-O7 65°; hydrogen bond O1-H···O5 2.16 Å,4.5

### O[C@H](/N=N/c1cnc(S)s1)c1cccnn1

conformer,shape,ΔE (kJ/mol)
1,H17-O1-C2-N3 90°; O1-C2-N3-N4 -18°; N3-N4-C5-C6 180°; N7-C8-S9-H20 -2°; O1-C2-C11-C12 -162°; hydrogen bond O1-H···N16 2.09 Å,0.0
2,H17-O1-C2-N3 99°; O1-C2-N3-N4 138°; N3-N4-C5-C6 -7°; N7-C8-S9-H20 -1°; O1-C2-C11-C12 -168°; hydrogen bond O1-H···N16 2.01 Å,11.9
3,H17-O1-C2-N3 -9°; O1-C2-N3-N4 3°; N3-N4-C5-C6 -1°; N7-C8-S9-H20 0°; O1-C2-C11-C12 28°; hydrogen bond O1-H···N4 1.92 Å,14.5

### c1cnn(CSc2cc3c(nn2)CCC3)c1

conformer,shape,ΔE (kJ/mol)
1,N3-N4-C5-S6 -84°; N4-C5-S6-C7 -84°; C5-S6-C7-C8 177°,0.0
2,N3-N4-C5-S6 -85°; N4-C5-S6-C7 -85°; C5-S6-C7-C8 179°,0.0

### N[C@H](C(=O)NCCF)c1ccc([N+](=O)[O-])cc1

conformer,shape,ΔE (kJ/mol)
1,H18-N1-C2-C3 172°; N1-C2-C3-O4 162°; C2-C3-N5-C6 -171°; C3-N5-C6-C7 86°; N5-C6-C7-F8 63°,0.0
2,H18-N1-C2-C3 -77°; N1-C2-C3-O4 165°; C2-C3-N5-C6 -167°; C3-N5-C6-C7 79°; N5-C6-C7-F8 61°,1.0
3,H18-N1-C2-C3 -36°; N1-C2-C3-O4 32°; C2-C3-N5-C6 178°; C3-N5-C6-C7 -84°; N5-C6-C7-F8 -63°,4.7
4,H18-N1-C2-C3 -154°; N1-C2-C3-O4 34°; C2-C3-N5-C6 -173°; C3-N5-C6-C7 81°; N5-C6-C7-F8 63°,5.0
5,H18-N1-C2-C3 -160°; N1-C2-C3-O4 -169°; C2-C3-N5-C6 172°; C3-N5-C6-C7 -82°; N5-C6-C7-F8 -64°,6.6